## Reaction thermochemistry, calculated (isolated molecules, 298.15 K, machine-learned potential, ±3 kJ/mol)

| reaction | heat of reaction (kJ/mol) | Gibbs energy of reaction (kJ/mol) |
| --- | --- | --- |
| C=CSC(C=C)CN + hydrogen chloride (Cl) = C=CSC(CN)C(C)Cl | -68.0 | -23.3 |
| C=CSC(C=C)CN + bromine (BrBr) = C=CSC(CN)C(Br)CBr | -118.9 | -71.9 |
| C=CSC(C=C)CN + methane (C) = C=CCSC=C + ethylamine (CCN) | 21.3 | 9.7 |
| C=CSC(C=C)CN + 1,3-butadiene (C=CC=C) = C=CSC(CN)C1CC=CCC1 | -163.1 | -100.9 |
| C=CSC(C=C)CN + hydrogen peroxide (OO) = C=CC(CN)S(=O)C=C + water (O) | -211.1 | -205.6 |
| C=CSC(C=C)CN + chlorine (ClCl) = C=CSC(Cl)(C=C)CN + hydrogen chloride (Cl) | -123.7 | -121.1 |
| C=CSC(C=C)CN + water (O) = C=CC(CN)SC(C)O | -47.7 | -2.4 |
| C=CSC(C=C)CN + chlorine (ClCl) = C=CSC(C=C)C(N)Cl + hydrogen chloride (Cl) | -139.7 | -138.6 |